Reaction enthalpies from bond strengths, calculated (gas phase, 298.15 K, bond dissociation enthalpies in kJ/mol, ±2 kJ/mol)

CC(C)(C)Nc1ccccc1 + ammonia, N -> CC(C)(C)N + aniline, Nc1ccccc1: ΔH 0 kJ/mol
  broken: C-N in CC(C)(C)Nc1ccccc1 290, N-H in ammonia, N 449
  formed: C-N in CC(C)(C)N 359, N-H in aniline, Nc1ccccc1 380

CC(=COC(F)(F)F)Cc1ccccc1 + hydrogen fluoride, F -> CC(F)=COC(F)(F)F + toluene, Cc1ccccc1: ΔH 58 kJ/mol
  broken: C-C in CC(=COC(F)(F)F)Cc1ccccc1 379, F-H in hydrogen fluoride, F 570
  formed: C-F in CC(F)=COC(F)(F)F 516, C-H in toluene, Cc1ccccc1 375

CC(=O)CC(=O)N(C)CC(N)=O + hydrogen, [H][H] -> CC(=O)N(C)CC(N)=O + acetaldehyde, CC=O: ΔH -15 kJ/mol
  broken: C-C in CC(=O)CC(=O)N(C)CC(N)=O 336, H-H in hydrogen, [H][H] 435
  formed: C-H in CC(=O)N(C)CC(N)=O 413, C-H in acetaldehyde, CC=O 373